Computed dissociation curves of CC#N (acetonitrile) and CS(C)=O (dimethyl sulfoxide), C···S (gas phase, molecules kept rigid in the shapes that they have in contact, zero with the same shapes far apart, ±0.4 kJ/mol)

distance (Å),energy (kJ/mol)
3.57,-18
3.77,-31
3.97,-34
4.17,-32
4.37,-29
4.67,-23
4.97,-18
5.47,-12
5.97,-9
6.97,-5
7.97,-3
9.97,-1